## Computed tautomers (isolated molecules, 298.15 K, ±0.018 eV)

| tautomer A | tautomer B | ΔH (A to B) (eV) | ΔG (A to B) (eV) |
| --- | --- | --- | --- |
| OCc1cc(S)ccn1 | OCC1=NC=CC(=S)C1 | 0.992 | 0.987 |
| OCc1cc(S)ccn1 | OCc1cc(=S)cc[nH]1 | 0.306 | 0.320 |
| OCc1ccnc(Cc2ccccc2)c1 | OCC1=CC(=Cc2ccccc2)NC=C1 | 0.720 | 0.721 |